Reaction thermochemistry, calculated (isolated molecules, 298.15 K, ±2 kJ/mol):

reaction: type; reaction enthalpy (kJ/mol); ΔG (kJ/mol)
CN(C)CNCCO + chlorine (ClCl) -> CN(C)C(Cl)NCCO + hydrogen chloride (Cl): chlorination of a saturated carbon; -149; -151
CN(C)CNCCO + methane (C) -> ethanol (CCO) + CNCN(C)C: exchange of groups with methane; 37; 23
CN(C)CNCCO + chlorine (ClCl) -> CN(CCl)CNCCO + hydrogen chloride (Cl): chlorination of a saturated carbon; -133; -132
CN(C)CNCCO + methane (C) -> CCNCN(C)C + methanol (CO): exchange of groups with methane; 42; 28
CN(C)CNCCO -> CN(C)CNCC=O + hydrogen ([H][H]): loss of hydrogen from the alcohol; 85; 46
CN(C)CNCCO -> C=CNCN(C)C + water (O): loss of water; 31; -19
C=CCN=CCS + chlorine (ClCl) -> C=CCN=CC(S)Cl + hydrogen chloride (Cl): chlorination of a saturated carbon; -110; -106
C=CCN=CCS + hydrogen chloride (Cl) -> SCC=NCCCCl: addition of hydrogen chloride to the C=C bond; -70; -23
C=CCN=CCS + hydrogen ([H][H]) -> CCCN=CCS: hydrogenation of the C=C bond; -131; -95
C=CCN=CCS + hydrogen chloride (Cl) -> CC(Cl)CN=CCS: addition of hydrogen chloride to the C=C bond; -80; -33
C=CCN=CCS + bromine (BrBr) -> SCC=NCC(Br)CBr: addition of bromine to the C=C bond; -130; -80
C=CCN=CCS + water (O) -> CC(O)CN=CCS: addition of water to the C=C bond; -63; -15
C=CCN=CCS + hydrogen bromide (Br) -> SCC=NCCCBr: addition of hydrogen bromide to the C=C bond; -76; -29
C=CCN=CCS + methane (C) -> C=CCN=CC + methanethiol (CS): exchange of groups with methane; 13; 4
C#CCC=CNC(C)=O + hydrogen bromide (Br) -> C#CCC(Br)CNC(C)=O: addition of hydrogen bromide to the C=C bond; -64; -19
C#CCC=CNC(C)=O + hydrogen ([H][H]) -> C#CCCCNC(C)=O: hydrogenation of the C=C bond; -113; -77
C#CCC=CNC(C)=O + chlorine (ClCl) -> C#CC(Cl)C=CNC(C)=O + hydrogen chloride (Cl): chlorination of a saturated carbon; -108; -106
C#CCC=CNC(C)=O + hydrogen chloride (Cl) -> C#CCCC(Cl)NC(C)=O: addition of hydrogen chloride to the C=C bond; -56; -12
C#CCC=CNC(C)=O + water (O) -> C#CCCC(O)NC(C)=O: addition of water to the C=C bond; -59; -10
C#CCC=CNC(C)=O + methane (C) -> C#CCC=CNC=O + ethane (CC): exchange of groups with methane; 40; 39
C#CCC=CNC(C)=O + methane (C) -> acetylene (C#C) + CCC=CNC(C)=O: exchange of groups with methane; 29; 28
C#CCC=CNC(C)=O + chlorine (ClCl) -> C#CCC=CNC(=O)CCl + hydrogen chloride (Cl): chlorination of a saturated carbon; -110; -105
CC(=O)C(O)C(O)C=O + methylamine (CN) -> CN=CC(O)C(O)C(C)=O + water (O): imine formation with methylamine; -30; -24
CC(=O)C(O)C(O)C=O + water (O) -> CC(O)(O)C(O)C(O)C=O: hydration of the carbonyl group; -28; 24
CC(=O)C(O)C(O)C=O + methylamine (CN) -> CN=C(C)C(O)C(O)C=O + water (O): imine formation with methylamine; -11; -6
CC(=O)C(O)C(O)C=O + hydroxylamine (NO) -> CC(=O)C(O)C(O)C=NO + water (O): oxime formation; -50; -45
CC(=O)C(O)C(O)C=O + hydrogen ([H][H]) -> CC(O)C(O)C(O)C=O: hydrogenation of the C=O bond; -58; -20
CC(=O)C(O)C(O)C=O + chlorine (ClCl) -> CC(=O)C(O)(Cl)C(O)C=O + hydrogen chloride (Cl): chlorination of a saturated carbon; -136; -131
CC(=O)C(O)C(O)C=O + hydrogen peroxide (OO) -> CC(=O)C(O)C(O)C(=O)O + water (O): oxidation of the C(=O)-H group with hydrogen peroxide; -369; -360
CC(=O)C(O)C(O)C=O -> CC(=O)C(=O)C(O)C=O + hydrogen ([H][H]): loss of hydrogen from the alcohol; 101; 62
CCSCC(C)=O + hydrogen ([H][H]) -> CCSCC(C)O: hydrogenation of the C=O bond; -63; -24
CCSCC(C)=O + methylamine (CN) -> CCSCC(C)=NC + water (O): imine formation with methylamine; -5; 0
CCSCC(C)=O + hydrogen peroxide (OO) -> CCS(=O)CC(C)=O + water (O): oxidation of the sulfur atom with hydrogen peroxide; -217; -208
CCSCC(C)=O + chlorine (ClCl) -> CCSCC(=O)CCl + hydrogen chloride (Cl): chlorination of a saturated carbon; -104; -101
CCSCC(C)=O + hydroxylamine (NO) -> CCSCC(C)=NO + water (O): oxime formation; -48; -42
CCSCC(C)=O + hydrogen cyanide (C#N) -> CCSCC(C)(O)C#N: addition of hydrogen cyanide to the carbonyl group; -49; 0
CCSCC(C)=O + methane (C) -> ethane (CC) + CSCC(C)=O: exchange of groups with methane; 14; 10
CCSCC(C)=O + water (O) -> CCSCC(C)(O)O: hydration of the carbonyl group; -29; 23
CC1CCCC1C=O + methane (C) -> formaldehyde (C=O) + CC1CCCC1C: exchange of groups with methane; 44; 40
CC1CCCC1C=O + chlorine (ClCl) -> CC1(Cl)CCCC1C=O + hydrogen chloride (Cl): chlorination of a saturated carbon; -138; -134
CC1CCCC1C=O + methanol (CO) -> COC(O)C1CCCC1C: addition of methanol to the carbonyl group; -51; 4
CC1CCCC1C=O + water (O) -> CC1CCCC1C(O)O: hydration of the carbonyl group; -28; 22
CC1CCCC1C=O + hydrogen cyanide (C#N) -> CC1CCCC1C(O)C#N: addition of hydrogen cyanide to the carbonyl group; -58; -12
CC1CCCC1C=O + chlorine (ClCl) -> CC1CC(Cl)CC1C=O + hydrogen chloride (Cl): chlorination of a saturated carbon; -133; -130
CC1CCCC1C=O + hydrogen ([H][H]) -> CC1CCCC1CO: hydrogenation of the C=O bond; -67; -33
CC1CCCC1C=O + hydroxylamine (NO) -> CC1CCCC1C=NO + water (O): oxime formation; -56; -52
CCc1cnnnc1 + methane (C) -> ethane (CC) + Cc1cnnnc1: exchange of groups with methane; 11; 6
CCc1cnnnc1 + chlorine (ClCl) -> ClCCc1cnnnc1 + hydrogen chloride (Cl): chlorination of a saturated carbon; -115; -111
CCc1cnnnc1 + chlorine (ClCl) -> CCc1cnnnc1Cl + hydrogen chloride (Cl): chlorination of the aromatic ring; -125; -122
CCc1cnnnc1 + nitric acid (O[N+](=O)[O-]) -> CCc1cnnnc1[N+](=O)[O-] + water (O): nitration of the aromatic ring with nitric acid; -98; -92
CCc1cnnnc1 + chlorine (ClCl) -> CC(Cl)c1cnnnc1 + hydrogen chloride (Cl): chlorination of a saturated carbon; -117; -113
Fc1cc(F)[nH]n1 + nitric acid (O[N+](=O)[O-]) -> O=[N+]([O-])c1c(F)n[nH]c1F + water (O): nitration of the aromatic ring with nitric acid; -83; -78
Fc1cc(F)[nH]n1 + chlorine (ClCl) -> Fc1n[nH]c(F)c1Cl + hydrogen chloride (Cl): chlorination of the aromatic ring; -92; -91
O=C1C=CCCC1 + hydrogen bromide (Br) -> O=C1CCCCC1Br: addition of hydrogen bromide to the C=C bond; -52; -6
O=C1C=CCCC1 + water (O) -> O=C1CCCC(O)C1: addition of water to the C=C bond; -31; 17
O=C1C=CCCC1 + water (O) -> O=C1CCCCC1O: addition of water to the C=C bond; -39; 10
O=C1C=CCCC1 + hydrogen ([H][H]) -> cyclohexanone (O=C1CCCCC1): hydrogenation of the C=C bond; -106; -69
O=C1C=CCCC1 + hydrogen cyanide (C#N) -> N#CC1(O)C=CCCC1: addition of hydrogen cyanide to the carbonyl group; -30; 16
O=C1C=CCCC1 + chlorine (ClCl) -> O=C1C=CC(Cl)CC1 + hydrogen chloride (Cl): chlorination of a saturated carbon; -123; -121
O=C1C=CCCC1 + hydrogen ([H][H]) -> OC1C=CCCC1: hydrogenation of the C=O bond; -45; -9
O=C1C=CCCC1 + hydrogen chloride (Cl) -> O=C1CCCC(Cl)C1: addition of hydrogen chloride to the C=C bond; -51; -6
C#CCC1CNC1=O + methane (C) -> propyne (C#CC) + CC1CNC1=O: exchange of groups with methane; 7; 3
C#CCC1CNC1=O + hydrogen ([H][H]) -> C=CCC1CNC1=O: hydrogenation of the C#C bond to C=C; -170; -132
C#CCC1CNC1=O + chlorine (ClCl) -> C#CCC1(Cl)CNC1=O + hydrogen chloride (Cl): chlorination of a saturated carbon; -119; -115
C#CCC1CNC1=O + methane (C) -> acetylene (C#C) + CCC1CNC1=O: exchange of groups with methane; 28; 29
C#CCC1CNC1=O + chlorine (ClCl) -> C#CC(Cl)C1CNC1=O + hydrogen chloride (Cl): chlorination of a saturated carbon; -110; -107
CC(=O)NCS + chlorine (ClCl) -> O=C(CCl)NCS + hydrogen chloride (Cl): chlorination of a saturated carbon; -111; -107
CC(=O)NCS + methane (C) -> ethane (CC) + O=CNCS: exchange of groups with methane; 39; 38
CC(=O)NCS + chlorine (ClCl) -> CC(=O)NC(S)Cl + hydrogen chloride (Cl): chlorination of a saturated carbon; -110; -110
CC(=O)NCS + water (O) -> acetic acid (CC(=O)O) + NCS: hydrolysis of the C(=O)-N bond; 20; 15
CC(N)C(=O)NCC#N + methane (C) -> acetonitrile (CC#N) + CNC(=O)C(C)N: exchange of groups with methane; -2; -10
CC(N)C(=O)NCC#N + chlorine (ClCl) -> CC(N)(Cl)C(=O)NCC#N + hydrogen chloride (Cl): chlorination of a saturated carbon; -128; -123
CC(N)C(=O)NCC#N + chlorine (ClCl) -> CC(N)C(=O)NC(Cl)C#N + hydrogen chloride (Cl): chlorination of a saturated carbon; -107; -104
CC(N)C(=O)NCC#N + water (O) -> CC(N)C(=O)NCC(N)=O: addition of water to the C≡N bond; -96; -45
CC(N)C(=O)NCC#N + water (O) -> alanine (CC(N)C(=O)O) + N#CCN: hydrolysis of the C(=O)-N bond; 25; 19